# Calculated electron affinities of radicals (gas phase, 298.15 K, ±0.5 kcal/mol)

radical,anion,electron affinity (kcal/mol)
C=CC[N]C(=O)CO,C=CC[N-]C(=O)CO,73.8
C=CCNC(=O)[CH]O,C=CCNC(=O)[CH-]O,25.1
C=CCNC(=O)C[O],C=CCNC(=O)C[O-],60.1
O=Cc1cc([S])on1,O=Cc1cc([S-])on1,74.4
CC1C[C](Cl)C(=O)O1,CC1C[C-](Cl)C(=O)O1,44.9
[S]C=COCCCl,[S-]C=COCCCl,46.1
[NH]c1cocc1C1CC1,[NH-]c1cocc1C1CC1,28.6
CS[C](O)C(=O)CO,CS[C-](O)C(=O)CO,45.9
CSC(O)C(=O)[CH]O,CSC(O)C(=O)[CH-]O,47.3
CSC(O)C(=O)C[O],CSC(O)C(=O)C[O-],60.7